Conformers, computed (isolated molecules, atoms numbered as in the SMILES, hydrogens last, from a machine-learned potential, ±0.1 kcal/mol):

**CC(=O)NCC(=N)c1ccccc1**

conformer: shape | relative energy (kcal/mol)
1: C1-C2-N4-C5 179°; C2-N4-C5-C6 -175°; N4-C5-C6-N7 2°; C5-C6-C8-C9 -31° | 0.00
2: C1-C2-N4-C5 -178°; C2-N4-C5-C6 117°; N4-C5-C6-N7 125°; C5-C6-C8-C9 152° | 1.24
3: C1-C2-N4-C5 175°; C2-N4-C5-C6 -115°; N4-C5-C6-N7 -126°; C5-C6-C8-C9 31° | 1.29
4: C1-C2-N4-C5 169°; C2-N4-C5-C6 -84°; N4-C5-C6-N7 -45°; C5-C6-C8-C9 -44° | 1.62
5: C1-C2-N4-C5 -177°; C2-N4-C5-C6 -105°; N4-C5-C6-N7 6°; C5-C6-C8-C9 -10° | 1.71

**CC(C)(C)[C@H](C=O)/C=C/[C@@H]1CO1**

1: C1-C2-C5-C6 -50°; C2-C5-C6-O7 -92°; C2-C5-C8-C9 -103°; C8-C9-C10-C11 -151° | 0.00
2: C1-C2-C5-C6 70°; C2-C5-C6-O7 -97°; C2-C5-C8-C9 -109°; C8-C9-C10-C11 65° | 0.81
3: C1-C2-C5-C6 64°; C2-C5-C6-O7 -12°; C2-C5-C8-C9 97°; C8-C9-C10-C11 69° | 1.08
4: C1-C2-C5-C6 -55°; C2-C5-C6-O7 -82°; C2-C5-C8-C9 97°; C8-C9-C10-C11 72° | 2.07

**CC(C)(C)[C@H](C=O)/C=C\[C@H]1CO1**

1: C1-C2-C5-C6 -50°; C2-C5-C6-O7 -92°; C2-C5-C8-C9 -98°; C8-C9-C10-C11 146° | 0.00
2: C1-C2-C5-C6 -175°; C2-C5-C6-O7 102°; C2-C5-C8-C9 -104°; C8-C9-C10-C11 145° | 0.22
3: C1-C2-C5-C6 -52°; C2-C5-C6-O7 -97°; C2-C5-C8-C9 -96°; C8-C9-C10-C11 -92° | 0.66
4: C1-C2-C5-C6 65°; C2-C5-C6-O7 127°; C2-C5-C8-C9 -126°; C8-C9-C10-C11 -48° | 0.96
5: C1-C2-C5-C6 -178°; C2-C5-C6-O7 0°; C2-C5-C8-C9 92°; C8-C9-C10-C11 152° | 1.51